Reaction enthalpies from bond strengths, calculated (gas phase, 298.15 K, bond dissociation enthalpies in kcal/mol, from a machine-learned potential, ±0.5 kcal/mol)

COC(=O)c1cc(C)ccn1 + O → COC(=O)c1cc(CO)ccn1 + [H][H]; broken C-H in COC(=O)c1cc(C)ccn1 91.0, O-H in O 118.6; formed C-O in COC(=O)c1cc(CO)ccn1 82.1, H-H in [H][H] 104.1; ΔH 209.6 - 186.2 = 23.4 kcal/mol